Bond lengths and angles (computed, gas phase, atoms numbered as in the SMILES, hydrogens last):

**CC(=O)/C=C/[C@@H](S)C=O**

bond	length (Å)
C1-C2	1.507
C2=O3	1.216
C2-C4	1.481
C4=C5	1.336
C5-C6	1.488
C6-S7	1.830
C6-C8	1.513
C8=O9	1.205
C1-H10	1.090
C1-H11	1.090
C1-H12	1.085
C4-H13	1.084
C5-H14	1.083
C6-H15	1.091
S7-H16	1.339
C8-H17	1.102

angle	value (degrees)
C1-C2-O3	121.6
C1-C2-C4	119.1
O3-C2-C4	119.3
C2-C4-C5	124.3
C4-C5-C6	123.0
C5-C6-S7	112.8
C5-C6-C8	113.6
S7-C6-C8	105.5
C6-C8-O9	123.4

**CC(=O)/C=C\[C@@H](S)C=O**

bond	length (Å)
C1-C2	1.505
C2=O3	1.220
C2-C4	1.480
C4=C5	1.341
C5-C6	1.489
C6-S7	1.833
C6-C8	1.512
C8=O9	1.205
C1-H10	1.090
C1-H11	1.090
C1-H12	1.085
C4-H13	1.082
C5-H14	1.083
C6-H15	1.089
S7-H16	1.338
C8-H17	1.102

angle	value (degrees)
C1-C2-O3	121.4
C1-C2-C4	116.0
O3-C2-C4	122.6
C2-C4-C5	125.0
C4-C5-C6	126.0
C5-C6-S7	112.1
C5-C6-C8	113.0
S7-C6-C8	106.0
C6-C8-O9	124.2

**CC(C)(C)[C@@H]1CCCSC1**

bond	length (Å)
C1-C2	1.531
C2-C3	1.531
C2-C4	1.529
C2-C5	1.553
C5-C6	1.532
C6-C7	1.527
C7-C8	1.519
C8-S9	1.803
S9-C10	1.806
C10-C5	1.530
C1-H11	1.089
C1-H12	1.091
C1-H13	1.092
C3-H14	1.092
C3-H15	1.089
C3-H16	1.091
C4-H17	1.090
C4-H18	1.090
C4-H19	1.091
C5-H20	1.096
C6-H21	1.095
C6-H22	1.089
C7-H23	1.092
C7-H24	1.093
C8-H25	1.089
C8-H26	1.092
C10-H27	1.092
C10-H28	1.088

angle	value (degrees)
C1-C2-C3	107.4
C1-C2-C4	108.6
C1-C2-C5	109.7
C3-C2-C4	108.7
C3-C2-C5	109.7
C4-C2-C5	112.5
C2-C5-C6	113.4
C2-C5-C10	112.5
C6-C5-C10	109.7
C5-C6-C7	113.6
C6-C7-C8	112.5
C7-C8-S9	111.8
C8-S9-C10	97.6
S9-C10-C5	113.4

**OCc1coc(Br)n1**

bond	length (Å)
O1-C2	1.415
C2-C3	1.488
C3:C4	1.348
C4:O5	1.375
O5:C6	1.345
C6-Br7	1.847
C6:N8	1.285
N8:C3	1.399
O1-H9	0.961
C2-H10	1.093
C2-H11	1.087
C4-H12	1.073

angle	value (degrees)
O1-C2-C3	111.5
C2-C3-C4	131.5
C2-C3-N8	119.7
C4-C3-N8	108.8
C3-C4-O5	108.3
C4-O5-C6	103.5
O5-C6-Br7	116.7
O5-C6-N8	115.9
Br7-C6-N8	127.4
C6-N8-C3	103.6